## Reaction thermochemistry (calculated, isolated molecules, 298.15 K, ±0.6 kcal/mol)

reaction: reaction enthalpy (kcal/mol)
CC1CCCC1Cl -> CC1=CCCC1 + hydrogen chloride (Cl): 12.6
CC1CCCC1Cl + water (O) -> CC1CCCC1O + hydrogen chloride (Cl): 6.1
CC1CCCC1N + chlorine (ClCl) -> CC1CC(Cl)CC1N + hydrogen chloride (Cl): -31.4
CC1CCCC1N + chlorine (ClCl) -> CC1CCC(Cl)C1N + hydrogen chloride (Cl): -32.6
CC1CCCC1N(C)C + chlorine (ClCl) -> CC1CC(Cl)CC1N(C)C + hydrogen chloride (Cl): -31.8
CC1CCCC1N(C)C + chlorine (ClCl) -> CC1C(Cl)CCC1N(C)C + hydrogen chloride (Cl): -31.3
CC1CCCC1O + chlorine (ClCl) -> CC1C(O)CCC1Cl + hydrogen chloride (Cl): -31.9
CC1CCCC1O -> CC1=CCCC1 + water (O): 6.5
CC1CCCC1[N+](=O)[O-] + chlorine (ClCl) -> CC1CCCC1(Cl)[N+](=O)[O-] + hydrogen chloride (Cl): -26.2
CC1CCCC1[N+](=O)[O-] + 3 hydrogen ([H][H]) -> CC1CCCC1N + 2 water (O): -101.5
CCC1CCCC1C + chlorine (ClCl) -> CCC1CC(Cl)CC1C + hydrogen chloride (Cl): -31.8
CCC1CCCC1C + chlorine (ClCl) -> CCC1CCC(Cl)C1C + hydrogen chloride (Cl): -32.3
CCC1CCCC1C=O + chlorine (ClCl) -> CCC1CCCC1(Cl)C=O + hydrogen chloride (Cl): -31.2
CCC1CCCC1C=O + water (O) -> CCC1CCCC1C(O)O: -6.8
CCC1CCCC1CO -> CCC1CCCC1C=O + hydrogen ([H][H]): 16.4
CCC1CCCC1CO + chlorine (ClCl) -> CCC1CCCC1(Cl)CO + hydrogen chloride (Cl): -34.3